**Reaction energies (calculated, isolated molecules, 298.15 K, machine-learned potential, ±3 kJ/mol)**

reaction: heat of reaction (kJ/mol) | ΔG (kJ/mol)
CC(C)C1CCN(C2CC2)C1 + ClCl -> CC(C)C1CCN(C2CC2)C1Cl + Cl: -156.2 | -153.6
CC(C)C1CCN(C2CC2)C1 + ClCl -> CC(CCl)C1CCN(C2CC2)C1 + Cl: -120.3 | -117.8
CC(C)C1CCN(C2CC2)C1 + [H][H] -> CCCN1CCC(C(C)C)C1: -146.9 | -114.2
CC(C)C1CCN(C2CC2)C1 + [H][H] -> CC(C)C1CCN(C(C)C)C1: -154.8 | -121.1
CC(C)C1CCN(C2CC2)C1 + C -> CC1CCN(C2CC2)C1 + CCC: 19.0 | 10.6